Relaxed molecules, calculated positions (Å). Atoms in no particular order

atom x y z
S1 -0.204 0.896 -1.382
H2 0.498 -2.686 1.439
C3 0.624 -0.733 0.657
H4 2.358 2.559 2.075
C5 -1.381 -0.342 -1.759
H6 0.385 2.741 0.681
H7 -0.978 -1.607 1.711
C8 -1.549 -0.842 -2.984
H9 -2.342 -1.550 -3.177
C10 1.858 1.671 1.717
H11 -2.011 -0.653 -0.936
C12 0.773 1.766 0.952
H13 -0.917 -0.549 -3.810
C14 -0.004 0.597 0.415
H15 1.617 -0.870 0.245
C16 0.017 -1.728 1.302
H17 -1.011 0.614 0.840
H18 2.266 0.715 2.012

Bonds of each atom but hydrogen, with their lengths:
S1: C5 1.749, C14 1.833
C3: C14 1.491, H15 1.084, C16 1.332
C5: S1 1.749, C8 1.334, H11 1.082
C8: C5 1.334, H9 1.080, H13 1.081
C10: H4 1.080, C12 1.331, H18 1.080
C12: H6 1.084, C10 1.331, C14 1.503
C14: S1 1.833, C3 1.491, C12 1.503, H17 1.093
C16: H2 1.081, C3 1.332, H7 1.083

Double bonds: C3=C16, C5=C8, C10=C12

SMILES: C=CSC(C=C)C=C

Atoms in the order of the SMILES: C8, C5, S1, C14, C12, C10, C3, C16

atom x y z
C1 -0.306 -1.828 -1.239
H2 -2.396 -1.231 0.854
H3 -1.219 1.496 -0.208
H4 -0.792 -1.557 1.592
H5 2.625 1.922 0.077
H6 -0.338 3.044 -0.401
S7 0.585 1.680 1.305
H8 -2.159 -2.703 1.841
O9 0.417 0.150 -1.844
H10 2.757 2.367 1.801
O11 -0.308 -3.964 0.153
C12 0.536 1.464 -1.485
N13 -0.434 -0.591 -1.004
C14 -0.244 1.965 -0.303
H15 1.989 3.495 0.650
O16 0.847 0.231 1.454
S17 -1.246 -2.958 -0.241
O18 -2.420 -3.314 -0.975
C19 2.153 2.449 0.902
H20 0.362 -2.268 -1.972
O21 1.286 2.146 -2.120
C22 -1.689 -1.996 1.160

Bonds of each atom but hydrogen, with their lengths:
C1: N13 1.266, S17 1.777, H20 1.085
S7: C14 1.831, O16 1.480, C19 1.792
O9: C12 1.367, N13 1.407
O11: S17 1.431
C12: O9 1.367, C14 1.502, O21 1.196
N13: C1 1.266, O9 1.407
C14: H3 1.086, H6 1.088, S7 1.831, C12 1.502
O16: S7 1.480
S17: C1 1.777, O11 1.431, O18 1.430, C22 1.756
O18: S17 1.430
C19: H5 1.087, S7 1.792, H10 1.086, H15 1.088
O21: C12 1.196
C22: H2 1.086, H4 1.088, H8 1.088, S17 1.756

Double bonds: C1=N13, S7=O16, O11=S17, C12=O21, S17=O18

N13=C1 E: O9 and S17 on opposite sides

SMILES: C[S@](=O)CC(=O)O/N=C/S(C)(=O)=O

Atoms in the order of the SMILES: C19, S7, O16, C14, C12, O21, O9, N13, C1, S17, C22, O11, O18

atom x y z
C1 1.809 -2.298 0.784
F2 -1.189 4.445 0.207
H3 -2.254 2.642 1.297
C4 -1.617 1.848 0.935
H5 -2.684 0.298 1.966
P6 1.165 -1.435 -0.658
H7 1.103 1.338 -1.032
H8 0.722 3.875 0.010
H9 1.006 -2.695 1.404
C10 -0.267 3.564 -0.330
O11 2.204 -0.845 -1.526
H12 2.404 -1.600 1.370
C13 -1.036 -0.491 0.845
H14 -1.232 -1.512 1.144
C15 -0.556 2.154 0.093
H16 2.447 -3.114 0.449
H17 -0.376 -2.160 -2.328
C18 0.035 -0.191 -0.002
C19 0.268 1.130 -0.374
H20 -0.312 3.659 -1.415
H21 -0.639 -3.047 -0.810
H22 0.741 -3.452 -1.856
C23 0.115 -2.642 -1.484
C24 -1.855 0.527 1.310

Bonds of each atom but hydrogen, with their lengths:
C1: P6 1.800, H9 1.089, H12 1.088, H16 1.089
F2: C10 1.384
C4: H3 1.080, C15 1.389, C24 1.394
P6: C1 1.800, O11 1.477, C18 1.804, C23 1.800
C10: F2 1.384, H8 1.091, C15 1.500, H20 1.090
O11: P6 1.477
C13: H14 1.082, C18 1.398, C24 1.387
C15: C4 1.389, C10 1.500, C19 1.395
C18: P6 1.804, C13 1.398, C19 1.392
C19: H7 1.083, C15 1.395, C18 1.392
C23: P6 1.800, H17 1.089, H21 1.089, H22 1.089
C24: C4 1.394, H5 1.082, C13 1.387

Double bond: P6=O11
Aromatic bonds: C4:C15, C4:C24, C13:C18, C13:C24, C15:C19, C18:C19

SMILES: CP(C)(=O)c1cccc(CF)c1

Atoms in the order of the SMILES: C1, P6, C23, O11, C18, C13, C24, C4, C15, C10, F2, C19

atom x y z
H1 -2.270 2.051 2.405
C2 3.776 -2.090 -1.590
H3 -2.555 0.316 2.197
O4 -1.577 -1.165 0.406
H5 -0.670 3.258 0.922
H6 3.093 -3.562 -0.242
C7 -0.221 2.308 0.630
H8 3.568 -1.180 -2.135
H9 -1.008 0.889 2.825
H10 -0.245 0.601 -1.721
H11 0.171 -0.330 1.110
O12 0.817 -2.640 0.315
C13 -0.597 -0.140 0.350
H14 -2.076 1.639 -1.288
H15 1.418 -0.933 -2.400
H16 4.764 -2.513 -1.698
C17 -1.266 1.197 0.693
C18 1.005 -1.022 -1.405
H19 -3.147 0.692 -0.252
H20 0.608 2.105 1.312
C21 0.068 -0.149 -1.006
C22 1.503 -2.134 -0.566
H23 0.189 2.430 -0.373
H24 -2.915 2.421 0.043
C25 -1.811 1.104 2.118
C26 2.865 -2.665 -0.801
H27 -1.071 -1.987 0.409
C28 -2.418 1.500 -0.263

Bonds of each atom but hydrogen, with their lengths:
C2: H8 1.081, H16 1.080, C26 1.335
O4: C13 1.419, H27 0.965
C7: H5 1.091, C17 1.527, H20 1.093, H23 1.090
O12: C22 1.226
C13: O4 1.419, H11 1.097, C17 1.534, C21 1.510
C17: C7 1.527, C13 1.534, C25 1.528, C28 1.527
C18: H15 1.081, C21 1.341, C22 1.479
C21: H10 1.082, C13 1.510, C18 1.341
C22: O12 1.226, C18 1.479, C26 1.481
C25: H1 1.091, H3 1.087, H9 1.091, C17 1.528
C26: C2 1.335, H6 1.081, C22 1.481
C28: H14 1.089, C17 1.527, H19 1.088, H24 1.090

Double bonds: C2=C26, O12=C22, C18=C21

C13 [C@H]: H11, O4, C17 anticlockwise seen from C21
C18=C21 Z: C22 and C13 on the same side

SMILES: C=CC(=O)/C=C\[C@H](O)C(C)(C)C

Atoms in the order of the SMILES: C2, C26, C22, O12, C18, C21, C13, O4, C17, C25, C28, C7

atom x y z
H1 -0.421 -1.422 1.604
H2 -2.966 0.808 0.104
H3 -0.809 -3.148 -0.155
H4 0.696 -2.781 1.761
C5 -1.802 -0.763 -0.638
H6 -0.196 1.403 1.638
H7 1.464 -4.051 -0.322
H8 1.088 1.791 -1.199
H9 1.441 -0.483 -1.830
H10 1.847 2.655 2.049
H11 -0.705 -1.764 -2.142
H12 0.924 -3.523 -1.918
H13 -1.621 2.428 1.476
C14 0.500 -0.207 -1.370
C15 1.183 -3.181 -0.915
C16 0.203 3.386 0.955
C17 0.020 -2.442 -0.263
H18 -1.348 2.394 -0.993
C19 -0.663 2.168 1.014
C20 0.303 1.065 -1.025
H21 -0.198 4.234 0.410
C22 1.414 3.483 1.503
C23 -2.000 0.507 -0.287
C24 0.406 -1.945 1.124
C25 -0.507 -1.301 -1.168
H26 1.250 -1.256 1.064
H27 -2.611 -1.477 -0.527
H28 2.062 -2.540 -0.992
C29 -0.952 1.574 -0.381
H30 1.998 4.388 1.424

Bonds of each atom but hydrogen, with their lengths:
C5: C23 1.332, C25 1.499, H27 1.085
C14: H9 1.083, C20 1.333, C25 1.501
C15: H7 1.090, H12 1.091, C17 1.524, H28 1.091
C16: C19 1.496, H21 1.085, C22 1.333
C17: H3 1.094, C15 1.524, C24 1.523, C25 1.549
C19: H6 1.092, H13 1.095, C16 1.496, C29 1.543
C20: H8 1.083, C14 1.333, C29 1.500
C22: H10 1.082, C16 1.333, H30 1.080
C23: H2 1.085, C5 1.332, C29 1.499
C24: H1 1.090, H4 1.090, C17 1.523, H26 1.091
C25: C5 1.499, H11 1.096, C14 1.501, C17 1.549
C29: H18 1.097, C19 1.543, C20 1.500, C23 1.499

Double bonds: C5=C23, C14=C20, C16=C22

C25 [C@H]: H11, C17, C14 anticlockwise seen from C5

SMILES: C=CC[C@@H]1C=C[C@H](C(C)C)C=C1

Atoms in the order of the SMILES: C22, C16, C19, C29, C23, C5, C25, C17, C15, C24, C14, C20

atom x y z
H1 -2.549 -0.040 0.819
O2 -1.953 2.615 -0.820
C3 -0.427 0.882 -0.814
H4 2.984 -2.302 1.505
C5 2.515 -1.361 -0.218
C6 -1.498 1.495 -0.258
H7 0.009 1.334 -1.692
H8 -2.719 2.927 -0.317
O9 -0.285 -0.897 0.725
C10 1.316 -0.923 -1.051
O11 3.647 -1.113 -0.584
C12 0.149 -0.336 -0.280
H13 1.277 -2.061 1.238
C14 -2.194 0.972 0.976
H15 0.934 -1.811 -1.563
N16 2.222 -2.084 0.888
H17 1.687 -0.235 -1.804
H18 -1.516 0.963 1.822
Cl19 -3.602 1.977 1.427

Bonds of each atom but hydrogen, with their lengths:
O2: C6 1.333, H8 0.968
C3: C6 1.353, H7 1.079, C12 1.449
C5: C10 1.524, O11 1.215, N16 1.353
C6: O2 1.333, C3 1.353, C14 1.510
O9: C12 1.230
C10: C5 1.524, C12 1.517, H15 1.094, H17 1.085
O11: C5 1.215
C12: C3 1.449, O9 1.230, C10 1.517
C14: H1 1.084, C6 1.510, H18 1.084, Cl19 1.788
N16: H4 1.004, C5 1.353, H13 1.008
Cl19: C14 1.788

Double bonds: C3=C6, C5=O11, O9=C12

C3=C6 E: C12 and O2 on opposite sides

SMILES: NC(=O)CC(=O)/C=C(/O)CCl

Atoms in the order of the SMILES: N16, C5, O11, C10, C12, O9, C3, C6, O2, C14, Cl19